## Reaction enthalpies from bond strengths (calculated, isolated molecules, 298.15 K, bond dissociation enthalpies in kcal/mol, machine-learned potential, ±0.5 kcal/mol)

C#CCC(O)=CC(C)=O + O -> C#CCC(O)=CO + CC=O: ΔH 29.3 kcal/mol
  broken: C-C in C#CCC(O)=CC(C)=O 109.4, O-H in O 118.6
  formed: C-O in C#CCC(O)=CO 109.6, C-H in CC=O 89.1